Enthalpies of homolysis (computed, gas phase, 298.15 K, ±0.5 kcal/mol)

NCC1NC1CF

bond: radicals formed; enthalpy of homolysis (kcal/mol)
C-N: amino radical, [NH2] + [CH2]C1NC1CF; 83.6
C-C: [CH2]N + FCC1[CH]N1; 89.6
C-C: NCC1[CH]N1 + [CH2]F; 97.9
C-F: [CH2]C1NC1CN + fluorine atom, [F]; 109.2
N-H: [NH]CC1NC1CF + hydrogen atom, [H]; 99.4
C-H: N[CH]C1NC1CF + hydrogen atom, [H]; 90.6
C-H: NC[C]1NC1CF + hydrogen atom, [H]; 104.3
N-H: NCC1[N]C1CF + hydrogen atom, [H]; 96.5
C-H: NCC1N[C]1CF + hydrogen atom, [H]; 103.7
C-H: NCC1NC1[CH]F + hydrogen atom, [H]; 97.7

NCC1NC1c1ccc(C(F)(F)F)cc1

C-N: amino radical, [NH2] + [CH2]C1NC1c1ccc(C(F)(F)F)cc1; 82.6
C-C: [CH2]N + FC(F)(F)c1ccc(C2[CH]N2)cc1; 90.2
C-C: NCC1[CH]N1 + FC(F)(F)c1cc[c]cc1; 110.6
C-C: NCC1NC1c1cc[c]cc1 + F[C](F)F; 111.0
C-F: NCC1NC1c1ccc([C](F)F)cc1 + fluorine atom, [F]; 119.3
N-H: [NH]CC1NC1c1ccc(C(F)(F)F)cc1 + hydrogen atom, [H]; 100.5
C-H: N[CH]C1NC1c1ccc(C(F)(F)F)cc1 + hydrogen atom, [H]; 88.9
C-H: NC[C]1NC1c1ccc(C(F)(F)F)cc1 + hydrogen atom, [H]; 104.7
N-H: NCC1[N]C1c1ccc(C(F)(F)F)cc1 + hydrogen atom, [H]; 95.7
C-H: NCC1N[C]1c1ccc(C(F)(F)F)cc1 + hydrogen atom, [H]; 95.0
C-H: NCC1NC1c1[c]cc(C(F)(F)F)cc1 + hydrogen atom, [H]; 113.3
C-H: NCC1NC1c1c[c]c(C(F)(F)F)cc1 + hydrogen atom, [H]; 114.0

Nc1ccc(C2NC2c2ccco2)cc1

C-N: amino radical, [NH2] + [c]1ccc(C2NC2c2ccco2)cc1; 102.6
C-C: Nc1cc[c]cc1 + [CH]1NC1c1ccco1; 109.7
C-C: Nc1ccc(C2[CH]N2)cc1 + [c]1ccco1; 117.4
N-H: [NH]c1ccc(C2NC2c2ccco2)cc1 + hydrogen atom, [H]; 88.3
C-H: Nc1[c]cc(C2NC2c2ccco2)cc1 + hydrogen atom, [H]; 113.0
C-H: Nc1c[c]c(C2NC2c2ccco2)cc1 + hydrogen atom, [H]; 111.3
C-H: Nc1ccc([C]2NC2c2ccco2)cc1 + hydrogen atom, [H]; 96.6
N-H: Nc1ccc(C2[N]C2c2ccco2)cc1 + hydrogen atom, [H]; 96.4
C-H: Nc1ccc(C2N[C]2c2ccco2)cc1 + hydrogen atom, [H]; 95.9
C-H: Nc1ccc(C2NC2c2[c]cco2)cc1 + hydrogen atom, [H]; 118.9
C-H: Nc1ccc(C2NC2c2c[c]co2)cc1 + hydrogen atom, [H]; 118.4
C-H: Nc1ccc(C2NC2c2cc[c]o2)cc1 + hydrogen atom, [H]; 119.7

O=C(O)C1NC1Cl

C-O: O=[C]C1NC1Cl + hydroxyl radical, [OH]; 111.0
C-C: O=[C]O + ClC1[CH]N1; 99.7
C-Cl: O=C(O)C1[CH]N1 + chlorine atom, [Cl]; 88.3
O-H: [O]C(=O)C1NC1Cl + hydrogen atom, [H]; 111.8
C-H: O=C(O)[C]1NC1Cl + hydrogen atom, [H]; 103.4
N-H: O=C(O)C1[N]C1Cl + hydrogen atom, [H]; 99.5
C-H: O=C(O)C1N[C]1Cl + hydrogen atom, [H]; 103.5